## Conformers, computed (isolated molecules, atoms numbered as in the SMILES, hydrogens last, from a machine-learned potential, ±0.4 kJ/mol)

### COC(=O)[C@@H]1CCC[C@H](N(C)C)N1

conformer: shape | ΔE (kJ/mol)
1: C1-O2-C3-O4 1°; O2-C3-C5-C6 -38°; C8-C9-N10-C11 -54°; C3 on C5 equatorial; N10 on C9 equatorial | 0.0
2: C1-O2-C3-O4 1°; O2-C3-C5-C6 168°; C8-C9-N10-C11 74°; C3 on C5 equatorial; N10 on C9 equatorial | 0.3
3: C1-O2-C3-O4 1°; O2-C3-C5-C6 -35°; C8-C9-N10-C11 -67°; C3 on C5 equatorial; N10 on C9 equatorial | 1.6
4: C1-O2-C3-O4 1°; O2-C3-C5-C6 169°; C8-C9-N10-C11 167°; C3 on C5 equatorial; N10 on C9 equatorial | 2.8
5: C1-O2-C3-O4 -1°; O2-C3-C5-C6 86°; C8-C9-N10-C11 50°; C3 on C5 equatorial; N10 on C9 equatorial | 4.9

### COC(=O)[C@@H]1CCC[C@@H](OC(C)=O)N1

1: C1-O2-C3-O4 1°; O2-C3-C5-C6 161°; C8-C9-O10-C11 -169°; C9-O10-C11-C12 180°; C3 on C5 axial; O10 on C9 equatorial | 0.0
2: C1-O2-C3-O4 1°; O2-C3-C5-C6 -42°; C8-C9-O10-C11 -82°; C9-O10-C11-C12 -179°; C3 on C5 axial; O10 on C9 equatorial | 4.2
3: C1-O2-C3-O4 1°; O2-C3-C5-C6 161°; C8-C9-O10-C11 -77°; C9-O10-C11-C12 -178° | 16.5
4: C1-O2-C3-O4 0°; O2-C3-C5-C6 149°; C8-C9-O10-C11 -85°; C9-O10-C11-C12 -178°; C3 on C5 axial; O10 on C9 equatorial | 17.5
5: C1-O2-C3-O4 -1°; O2-C3-C5-C6 -80°; C8-C9-O10-C11 -83°; C9-O10-C11-C12 -179° | 18.9